## Enthalpies of homolysis (computed, gas phase, 298.15 K, ±0.5 kcal/mol)

### CCc1ccc(C)o1

bond	radicals formed	enthalpy of homolysis (kcal/mol)
C-C	[CH3] + [CH2]c1ccc(C)o1	74.0
C-C	[CH2]C + Cc1cc[c]o1	111.5
C-C	CCc1cc[c]o1 + [CH3]	112.6
C-H	[CH2]Cc1ccc(C)o1 + [H]	102.0
C-H	C[CH]c1ccc(C)o1 + [H]	84.1
C-H	CCc1[c]cc(C)o1 + [H]	119.6
C-H	CCc1c[c]c(C)o1 + [H]	119.6
C-H	[CH2]c1ccc(CC)o1 + [H]	86.3

### CCc1ccc(CN)o1

bond	radicals formed	enthalpy of homolysis (kcal/mol)
C-C	[CH3] + [CH2]c1ccc(CN)o1	74.2
C-C	[CH2]C + NCc1cc[c]o1	111.5
C-C	CCc1cc[c]o1 + [CH2]N	104.5
C-N	[CH2]c1ccc(CC)o1 + [NH2]	69.8
C-H	[CH2]Cc1ccc(CN)o1 + [H]	102.1
C-H	C[CH]c1ccc(CN)o1 + [H]	84.4
C-H	CCc1[c]cc(CN)o1 + [H]	119.6
C-H	CCc1c[c]c(CN)o1 + [H]	119.6
C-H	CCc1ccc([CH]N)o1 + [H]	79.3
N-H	CCc1ccc(C[NH])o1 + [H]	101.1

### CCc1ccc(Cl)o1

bond	radicals formed	enthalpy of homolysis (kcal/mol)
C-C	[CH3] + [CH2]c1ccc(Cl)o1	74.3
C-C	[CH2]C + Clc1cc[c]o1	112.6
C-Cl	CCc1cc[c]o1 + [Cl]	101.2
C-H	[CH2]Cc1ccc(Cl)o1 + [H]	102.3
C-H	C[CH]c1ccc(Cl)o1 + [H]	84.1
C-H	CCc1[c]cc(Cl)o1 + [H]	119.8
C-H	CCc1c[c]c(Cl)o1 + [H]	121.0

### CCc1ccc(NC(C)=O)o1

bond	radicals formed	enthalpy of homolysis (kcal/mol)
C-C	[CH3] + [CH2]c1ccc(NC(C)=O)o1	72.9
C-C	[CH2]C + CC(=O)Nc1cc[c]o1	112.4
C-N	CCc1cc[c]o1 + CC([NH])=O	117.0
C-N	CCc1ccc([NH])o1 + C[C]=O	70.0
C-C	CCc1ccc(N[C]=O)o1 + [CH3]	89.1
C-H	[CH2]Cc1ccc(NC(C)=O)o1 + [H]	102.1
C-H	C[CH]c1ccc(NC(C)=O)o1 + [H]	83.2
C-H	CCc1[c]cc(NC(C)=O)o1 + [H]	119.6
C-H	CCc1c[c]c(NC(C)=O)o1 + [H]	120.7
N-H	CCc1ccc([N]C(C)=O)o1 + [H]	83.7
C-H	[CH2]C(=O)Nc1ccc(CC)o1 + [H]	97.5

### CCc1ccc(OC(C)=O)o1

bond	radicals formed	enthalpy of homolysis (kcal/mol)
C-C	[CH3] + [CH2]c1ccc(OC(C)=O)o1	73.9
C-C	[CH2]C + CC(=O)Oc1cc[c]o1	112.5
C-O	CCc1cc[c]o1 + CC([O])=O	105.8
C-O	CCc1ccc([O])o1 + C[C]=O	53.4
C-C	CCc1ccc(O[C]=O)o1 + [CH3]	95.1
C-H	[CH2]Cc1ccc(OC(C)=O)o1 + [H]	102.2
C-H	C[CH]c1ccc(OC(C)=O)o1 + [H]	84.0
C-H	CCc1[c]cc(OC(C)=O)o1 + [H]	119.6
C-H	CCc1c[c]c(OC(C)=O)o1 + [H]	121.0
C-H	[CH2]C(=O)Oc1ccc(CC)o1 + [H]	97.9

### CCc1ccc(S)o1

bond	radicals formed	enthalpy of homolysis (kcal/mol)
C-C	[CH3] + [CH2]c1ccc(S)o1	74.4
C-C	[CH2]C + Sc1cc[c]o1	111.6
C-S	CCc1cc[c]o1 + [SH]	94.9
C-H	[CH2]Cc1ccc(S)o1 + [H]	102.3
C-H	C[CH]c1ccc(S)o1 + [H]	84.1
C-H	CCc1[c]cc(S)o1 + [H]	119.7
C-H	CCc1c[c]c(S)o1 + [H]	120.1
S-H	CCc1ccc([S])o1 + [H]	71.5

### CCc1ccc([N+](=O)[O-])o1

bond	radicals formed	enthalpy of homolysis (kcal/mol)
C-C	[CH3] + [CH2]c1ccc([N+](=O)[O-])o1	74.6
C-C	[CH2]C + O=[N+]([O-])c1cc[c]o1	113.9
C-H	[CH2]Cc1ccc([N+](=O)[O-])o1 + [H]	102.5
C-H	C[CH]c1ccc([N+](=O)[O-])o1 + [H]	83.4
C-H	CCc1[c]cc([N+](=O)[O-])o1 + [H]	120.4
C-H	CCc1c[c]c([N+](=O)[O-])o1 + [H]	121.8
C-N	CCc1cc[c]o1 + O=[N+][O-]	76.6

### CN(C)c1ccc(Br)o1

bond	radicals formed	enthalpy of homolysis (kcal/mol)
C-N	[CH3] + C[N]c1ccc(Br)o1	60.4
C-N	C[N]C + Brc1cc[c]o1	105.1
C-Br	CN(C)c1cc[c]o1 + [Br]	86.4
C-H	[CH2]N(C)c1ccc(Br)o1 + [H]	92.3
C-H	CN(C)c1[c]cc(Br)o1 + [H]	118.8
C-H	CN(C)c1c[c]c(Br)o1 + [H]	120.5